Conformers of Cc1ccc(CC(=O)OC(=O)CCO)cc1 (computed, gas phase, atoms numbered as in the SMILES, hydrogens last, ±0.004 eV):

conformer: shape | energy above the lowest (eV)
1: C4-C5-C6-C7 -94°; C5-C6-C7-O8 99°; C6-C7-O9-C10 160°; C7-O9-C10-O11 139°; O9-C10-C12-C13 -171°; hydrogen bond O14-H···O11 2.24 Å | 0.000
2: C4-C5-C6-C7 104°; C5-C6-C7-O8 97°; C6-C7-O9-C10 168°; C7-O9-C10-O11 117°; O9-C10-C12-C13 177°; hydrogen bond O14-H···O11 2.22 Å | 0.001
3: C4-C5-C6-C7 116°; C5-C6-C7-O8 113°; C6-C7-O9-C10 139°; C7-O9-C10-O11 -18°; O9-C10-C12-C13 172°; hydrogen bond O14-H···O11 2.21 Å | 0.006
4: C4-C5-C6-C7 -73°; C5-C6-C7-O8 97°; C6-C7-O9-C10 165°; C7-O9-C10-O11 118°; O9-C10-C12-C13 133°; hydrogen bond O14-H···O8 2.00 Å | 0.037
5: C4-C5-C6-C7 85°; C5-C6-C7-O8 -6°; C6-C7-O9-C10 -169°; C7-O9-C10-O11 -153°; O9-C10-C12-C13 165°; hydrogen bond O14-H···O11 2.28 Å | 0.054